**Acidities of C#CCCN=C=S (calculated, isolated molecules, 298.15 K, ±1.8 kJ/mol)**

ion formed: atom; deprotonation enthalpy (kJ/mol)
- [C-]#CCCN=C=S: C; 1542.7